Proton affinities, computed (isolated molecules, 298.15 K, ±0.6 kcal/mol)

CN(C)C1CC(Cc2ccccc2)C(=O)O1

ion formed                       atom  proton affinity (kcal/mol)
C[NH+](C)C1CC(Cc2ccccc2)C(=O)O1  N     223.7

COc1ccc(C(=O)CC(=O)O)cc1

ion formed                    atom  proton affinity (kcal/mol)
COc1ccc(C(=[OH+])CC(=O)O)cc1  O     208.7
C[OH+]c1ccc(C(=O)CC(=O)O)cc1  O     182.1

NC1CCNc2ccccc2O1

ion formed             atom  proton affinity (kcal/mol)
NC1CC[NH2+]c2ccccc2O1  N     225.2
[NH3+]C1CCNc2ccccc2O1  N     221.7

CCC(Oc1nnn[nH]1)c1c(NCC(=O)O)nc2ncoc2c1Cl

ion formed                                      atom  proton affinity (kcal/mol)
CCC(Oc1nnn[nH]1)c1c(NCC(=O)O)[nH+]c2ncoc2c1Cl   N     221.7
CCC(Oc1n[nH+]n[nH]1)c1c(NCC(=O)O)nc2ncoc2c1Cl   N     220.6
CCC(Oc1[nH]nn[nH+]1)c1c(NCC(=O)O)nc2ncoc2c1Cl   N     220.1
CCC(Oc1nnn[nH]1)c1c(NCC(=O)O)nc2[nH+]coc2c1Cl   N     214.4
CCC(Oc1nnn[nH]1)c1c([NH2+]CC(=O)O)nc2ncoc2c1Cl  N     213.1
CCC(Oc1nn[nH+][nH]1)c1c(NCC(=O)O)nc2ncoc2c1Cl   N     211.0